Conformers of C[C@H](O[C@]1(N)[C@H](Oc2cccnc2)[C@@H]1[N+](=O)[O-])S(C)(=O)=O (computed, isolated molecules, atoms numbered as in the SMILES, hydrogens last, ±0.4 kJ/mol)

conformer,shape,ΔE (kJ/mol)
1,C1-C2-O3-C4 138°; C2-O3-C4-N5 93°; O3-C4-N5-H26 62°; C4-C6-O7-C8 -149°; C6-O7-C8-C9 0°; hydrogen bond N5-H···O21 2.13 Å,0.0
2,C1-C2-O3-C4 165°; C2-O3-C4-N5 -28°; O3-C4-N5-H26 95°; C4-C6-O7-C8 76°; C6-O7-C8-C9 0°,14.0
3,C1-C2-O3-C4 -20°; C2-O3-C4-N5 -71°; O3-C4-N5-H26 53°; C4-C6-O7-C8 -151°; C6-O7-C8-C9 5°,17.1